Effects of one substituent (computed, isolated molecules, 298.15 K, ±2 kJ/mol)

Addition of hydrogen cyanide to the carbonyl group with C#N:

substituent	molecule	product	reaction enthalpy (kJ/mol)
H	COC(=O)CC=O	COC(=O)CC(O)C#N	-69.1
methyl	COC(=O)CC(C)=O	COC(=O)CC(C)(O)C#N	-59.6
allyl	C=CCC(=O)CC(=O)OC	C=CCC(O)(C#N)CC(=O)OC	-59.6
propargyl	C#CCC(=O)CC(=O)OC	C#CCC(O)(C#N)CC(=O)OC	-58.1
chloromethyl	COC(=O)CC(=O)CCl	COC(=O)CC(O)(C#N)CCl	-58.0
carboxymethyl	COC(=O)CC(=O)CC(=O)O	COC(=O)CC(O)(C#N)CC(=O)O	-53.6
2-hydroxyethyl	COC(=O)CC(=O)CCO	COC(=O)CC(O)(C#N)CCO	-50.1
4-(trifluoromethyl)phenyl	COC(=O)CC(=O)c1ccc(C(F)(F)F)cc1	COC(=O)CC(O)(C#N)c1ccc(C(F)(F)F)cc1	-48.1
phenyl	COC(=O)CC(=O)c1ccccc1	COC(=O)CC(O)(C#N)c1ccccc1	-46.4

Proton affinity:

substituent	molecule	product	proton affinity (kJ/mol)
cyano	CC(N)(C#N)C#N	CC(N)(C#N)C#[NH+]	752.0
trifluoromethyl	CC(N)(C#N)C(F)(F)F	CC(N)(C#[NH+])C(F)(F)F	767.6
fluoro	CC(N)(F)C#N	CC(N)(F)C#[NH+]	767.8
trifluoromethoxy	CC(N)(C#N)OC(F)(F)F	CC(N)(C#[NH+])OC(F)(F)F	771.7
chloro	CC(N)(Cl)C#N	CC(N)(Cl)C#[NH+]	774.1
bromo	CC(N)(Br)C#N	CC(N)(Br)C#[NH+]	777.8
4-pyridyl	CC(N)(C#N)c1ccncc1	CC(N)(C#[NH+])c1ccncc1	791.3
H	CC(N)C#N	CC(N)C#[NH+]	793.9
methylthio	CSC(C)(N)C#N	CSC(C)(N)C#[NH+]	798.9
2-thienyl	CC(N)(C#N)c1cccs1	CC(N)(C#[NH+])c1cccs1	803.3
amino	CC(N)(N)C#N	CC(N)(N)C#[NH+]	803.3
methoxycarbonyl	COC(=O)C(C)(N)C#N	COC(=O)C(C)(N)C#[NH+]	803.6
vinyl	C=CC(C)(N)C#N	C=CC(C)(N)C#[NH+]	804.6
cyclopropyl	CC(N)(C#N)C1CC1	CC(N)(C#[NH+])C1CC1	807.6
ethyl	CCC(C)(N)C#N	CCC(C)(N)C#[NH+]	809.0
tert-butyl	CC(C)(C)C(C)(N)C#N	CC(C)(C)C(C)(N)C#[NH+]	817.4
4-methoxyphenyl	COc1ccc(C(C)(N)C#N)cc1	COc1ccc(C(C)(N)C#[NH+])cc1	818.0
dihydroxyboryl	CC(N)(C#N)B(O)O	CC(N)(C#[NH+])B(O)O	824.4
4-aminophenyl	CC(N)(C#N)c1ccc(N)cc1	CC(N)(C#[NH+])c1ccc(N)cc1	827.5
2-oxopropyl	CC(=O)CC(C)(N)C#N	CC(=O)CC(C)(N)C#[NH+]	830.5

substituent	molecule	product	proton affinity (kJ/mol)
trifluoromethyl	O=C(CC1CO1)OC(=O)CC(F)(F)F	O=C(CC1CO1)OC(=[OH+])CC(F)(F)F	808.2
H	CC(=O)OC(=O)CC1CO1	CC(=[OH+])OC(=O)CC1CO1	838.3
methoxy	COCC(=O)OC(=O)CC1CO1	COCC(=[OH+])OC(=O)CC1CO1	855.8
silyl	O=C(C[SiH3])OC(=O)CC1CO1	O=C(CC1CO1)OC(=[OH+])C[SiH3]	859.0
4-methoxyphenyl	COc1ccc(CC(=O)OC(=O)CC2CO2)cc1	COc1ccc(CC(=[OH+])OC(=O)CC2CO2)cc1	861.8
2-hydroxyethyl	O=C(CCCO)OC(=O)CC1CO1	O=C(CC1CO1)OC(=[OH+])CCCO	895.5